Electron affinities of radicals, computed (gas phase, 298.15 K, ±0.5 kcal/mol)

{"radical": "COCOC(=O)[CH]C=O", "anion": "COCOC(=O)[CH-]C=O", "electron_affinity_kcal_per_mol": 68.4}
{"radical": "COCOC(=O)[CH]CO", "anion": "COCOC(=O)[CH-]CO", "electron_affinity_kcal_per_mol": 51.4}
{"radical": "COCOC(=O)CC[O]", "anion": "COCOC(=O)CC[O-]", "electron_affinity_kcal_per_mol": 54.8}